Conformers (calculated, isolated molecules, atoms numbered as in the SMILES, hydrogens last, ±0.4 kJ/mol)

CCC1=CCC[C@@H]1[C@H]1CO1

{"conformer": "1", "shape": "C1-C2-C3-C4 -114°; C6-C7-C8-C9 92°", "energy_above_the_lowest_kj_per_mol": 0.00}
{"conformer": "2", "shape": "C1-C2-C3-C4 1°; C6-C7-C8-C9 93°", "energy_above_the_lowest_kj_per_mol": 0.35}
{"conformer": "3", "shape": "C1-C2-C3-C4 103°; C6-C7-C8-C9 95°", "energy_above_the_lowest_kj_per_mol": 3.37}
{"conformer": "4", "shape": "C1-C2-C3-C4 0°; C6-C7-C8-C9 -42°", "energy_above_the_lowest_kj_per_mol": 7.85}
{"conformer": "5", "shape": "C1-C2-C3-C4 101°; C6-C7-C8-C9 -38°", "energy_above_the_lowest_kj_per_mol": 12.35}

CC(=O)CC1=C[C@@H]1OC(C)=O

{"conformer": "1", "shape": "C1-C2-C4-C5 148°; C2-C4-C5-C6 97°; C6-C7-O8-C9 -128°; C7-O8-C9-C10 175°", "energy_above_the_lowest_kj_per_mol": 0.00}
{"conformer": "2", "shape": "C1-C2-C4-C5 -76°; C2-C4-C5-C6 -109°; C6-C7-O8-C9 -138°; C7-O8-C9-C10 -180°", "energy_above_the_lowest_kj_per_mol": 2.25}
{"conformer": "3", "shape": "C1-C2-C4-C5 177°; C2-C4-C5-C6 -2°; C6-C7-O8-C9 -129°; C7-O8-C9-C10 -179°", "energy_above_the_lowest_kj_per_mol": 4.24}
{"conformer": "4", "shape": "C1-C2-C4-C5 70°; C2-C4-C5-C6 7°; C6-C7-O8-C9 -130°; C7-O8-C9-C10 -179°", "energy_above_the_lowest_kj_per_mol": 7.49}
{"conformer": "5", "shape": "C1-C2-C4-C5 -74°; C2-C4-C5-C6 -9°; C6-C7-O8-C9 -137°; C7-O8-C9-C10 -180°", "energy_above_the_lowest_kj_per_mol": 8.78}

C(=C(/c1ccco1)C1CC1)/[C@@H]1CO1

{"conformer": "1", "shape": "C1-C2-C3-C4 -168°; C1-C2-C8-C9 29°; C2-C1-C11-C12 -142°", "energy_above_the_lowest_kj_per_mol": 0.00}
{"conformer": "2", "shape": "C1-C2-C3-C4 -179°; C1-C2-C8-C9 -104°; C2-C1-C11-C12 -143°", "energy_above_the_lowest_kj_per_mol": 2.08}
{"conformer": "3", "shape": "C1-C2-C3-C4 -32°; C1-C2-C8-C9 99°; C2-C1-C11-C12 174°", "energy_above_the_lowest_kj_per_mol": 6.41}

C#C[C@@]1(Br)C[C@@H](C(=O)Nc2ncon2)NN1

{"conformer": "1", "shape": "C5-C6-C7-O8 96°; C6-C7-N9-C10 -1°; C7-N9-C10-N11 -175°; hydrogen bond N15-H···O8 2.14 Å", "energy_above_the_lowest_kj_per_mol": 0.00}
{"conformer": "2", "shape": "C5-C6-C7-O8 -46°; C6-C7-N9-C10 -178°; C7-N9-C10-N11 -35°", "energy_above_the_lowest_kj_per_mol": 0.13}
{"conformer": "3", "shape": "C5-C6-C7-O8 93°; C6-C7-N9-C10 -3°; C7-N9-C10-N11 17°; hydrogen bond N15-H···O8 2.14 Å", "energy_above_the_lowest_kj_per_mol": 2.29}
{"conformer": "4", "shape": "C5-C6-C7-O8 109°; C6-C7-N9-C10 -6°; C7-N9-C10-N11 -178°; hydrogen bond N15-H···O8 2.13 Å", "energy_above_the_lowest_kj_per_mol": 5.89}
{"conformer": "5", "shape": "C5-C6-C7-O8 -104°; C6-C7-N9-C10 -12°; C7-N9-C10-N11 174°; hydrogen bond N16-H···N14 2.21 Å", "energy_above_the_lowest_kj_per_mol": 6.53}

CN(C)[C@@H]1C[C@@H](S)CO1

{"conformer": "1", "shape": "C1-N2-C4-C5 59°; C5-C6-S7-H20 58°", "energy_above_the_lowest_kj_per_mol": 0.00}
{"conformer": "2", "shape": "C1-N2-C4-C5 58°; C5-C6-S7-H20 -177°", "energy_above_the_lowest_kj_per_mol": 0.23}
{"conformer": "3", "shape": "C1-N2-C4-C5 67°; C5-C6-S7-H20 68°", "energy_above_the_lowest_kj_per_mol": 1.43}
{"conformer": "4", "shape": "C1-N2-C4-C5 67°; C5-C6-S7-H20 -66°", "energy_above_the_lowest_kj_per_mol": 4.78}
{"conformer": "5", "shape": "C1-N2-C4-C5 68°; C5-C6-S7-H20 169°", "energy_above_the_lowest_kj_per_mol": 5.18}

CC(=O)N[C@@H](Oc1cc[nH]n1)[C@@H](O)C(C)(C)CF

{"conformer": "1", "shape": "C1-C2-N4-C5 178°; C2-N4-C5-O6 91°; N4-C5-O6-C7 60°; C5-O6-C7-C8 -167°; N4-C5-C12-O13 -27°; hydrogen bond O13-H···N11 1.89 Å", "energy_above_the_lowest_kj_per_mol": 0.00}
{"conformer": "2", "shape": "C1-C2-N4-C5 167°; C2-N4-C5-O6 91°; N4-C5-O6-C7 56°; C5-O6-C7-C8 -161°; N4-C5-C12-O13 -28°; hydrogen bond O13-H···N11 1.85 Å", "energy_above_the_lowest_kj_per_mol": 4.18}
{"conformer": "3", "shape": "C1-C2-N4-C5 4°; C2-N4-C5-O6 76°; N4-C5-O6-C7 53°; C5-O6-C7-C8 -155°; N4-C5-C12-O13 -32°; hydrogen bond O13-H···N11 1.84 Å", "energy_above_the_lowest_kj_per_mol": 9.20}
{"conformer": "4", "shape": "C1-C2-N4-C5 177°; C2-N4-C5-O6 85°; N4-C5-O6-C7 -140°; C5-O6-C7-C8 65°; N4-C5-C12-O13 -62°", "energy_above_the_lowest_kj_per_mol": 15.87}
{"conformer": "5", "shape": "C1-C2-N4-C5 -165°; C2-N4-C5-O6 88°; N4-C5-O6-C7 57°; C5-O6-C7-C8 174°; N4-C5-C12-O13 57°; hydrogen bond N4-H···N11 2.17 Å", "energy_above_the_lowest_kj_per_mol": 20.20}